**Calculated heats of reaction (gas phase, 298.15 K, ±2 to 4 kJ/mol)**

reaction: heat of reaction (kJ/mol); Gibbs energy of reaction (kJ/mol)
CN(C)c1cccc(C(F)(F)F)c1 + nitric acid, O[N+](=O)[O-] → CN(C)c1cccc(C(F)(F)F)c1[N+](=O)[O-] + water, O: -78.7; -70.6
CN(C)c1cccc(C(F)(F)F)c1 + nitric acid, O[N+](=O)[O-] → CN(C)c1ccc([N+](=O)[O-])c(C(F)(F)F)c1 + water, O: -100.7; -94.0
CN(C)c1cccc(C(F)(F)F)c1 + methane, C → Cc1cccc(N(C)C)c1 + fluoroform, FC(F)F: 26.4; 16.0
CN(C)c1cccc(C(F)(F)F)c1 + chlorine, ClCl → CN(C)c1ccc(Cl)c(C(F)(F)F)c1 + hydrogen chloride, Cl: -108.9; -106.1
CN(C)c1cccc(C(F)(F)F)c1 + chlorine, ClCl → CN(CCl)c1cccc(C(F)(F)F)c1 + hydrogen chloride, Cl: -136.7; -132.8
CN(C)c1cccc(C(F)(F)F)c1 + chlorine, ClCl → CN(C)c1cc(Cl)cc(C(F)(F)F)c1 + hydrogen chloride, Cl: -122.0; -120.2
CC(=O)SCC#N + chlorine, ClCl → CC(=O)SC(Cl)C#N + hydrogen chloride, Cl: -89.2; -87.0
CC(=O)SCC#N + methane, C → acetonitrile, CC#N + CSC(C)=O: -10.2; -16.8
CC(=O)SCC#N + hydrogen peroxide, OO → CC(=O)S(=O)CC#N + water, O: -171.4; -166.1
CC(=O)SCC#N + water, O → CC(=O)SCC(N)=O: -94.0; -44.6
CC(=O)SCC#N + chlorine, ClCl → N#CCSC(=O)CCl + hydrogen chloride, Cl: -92.6; -89.2
NC(=O)C1CCC(C(F)(F)F)CC1 + methane, C → CC1CCC(C(F)(F)F)CC1 + formamide, NC=O: 31.8; 23.8
NC(=O)C1CCC(C(F)(F)F)CC1 + water, O → ammonia, N + O=C(O)C1CCC(C(F)(F)F)CC1: 3.4; 5.5
NC(=O)C1CCC(C(F)(F)F)CC1 + methane, C → CC1CCC(C(N)=O)CC1 + fluoroform, FC(F)F: 40.4; 32.0
NC(=O)C1CCC(C(F)(F)F)CC1 + chlorine, ClCl → NC(=O)C1CCC(Cl)(C(F)(F)F)CC1 + hydrogen chloride, Cl: -114.6; -110.3
NC(=O)C1CCC(C(F)(F)F)CC1 + chlorine, ClCl → NC(=O)C1(Cl)CCC(C(F)(F)F)CC1 + hydrogen chloride, Cl: -134.0; -127.8
C=CC=C(C(N)=O)C(=O)Cl + hydrogen chloride, Cl → C=CC(Cl)C(C(N)=O)C(=O)Cl: -24.5; 18.6
C=CC=C(C(N)=O)C(=O)Cl + bromine, BrBr → NC(=O)C(=CC(Br)CBr)C(=O)Cl: -98.4; -50.2
C=CC=C(C(N)=O)C(=O)Cl + 1,3-butadiene, C=CC=C → C=CC1CC=CCC1(C(N)=O)C(=O)Cl: -134.0; -70.0
C=CC=C(C(N)=O)C(=O)Cl + water, O → C=CC=C(C(N)=O)C(=O)O + hydrogen chloride, Cl: -42.3; -39.3
C=CC=C(C(N)=O)C(=O)Cl + hydrogen bromide, Br → CC(Br)C=C(C(N)=O)C(=O)Cl: -61.1; -16.6
C=CC=C(C(N)=O)C(=O)Cl + hydrogen bromide, Br → C=CCC(Br)(C(N)=O)C(=O)Cl: -20.6; 24.6
C=CC=C(C(N)=O)C(=O)Cl + hydrogen chloride, Cl → CC(Cl)C=C(C(N)=O)C(=O)Cl: -52.4; -7.8
C=CC=C(C(N)=O)C(=O)Cl + hydrogen, [H][H] → C=CCC(C(N)=O)C(=O)Cl: -96.3; -62.1
C=CCOCC=COC(C)=O + hydrogen, [H][H] → C=CCOCCCOC(C)=O: -126.2; -89.6
C=CCOCC=COC(C)=O + hydrogen bromide, Br → CC(=O)OC=CCOCC(C)Br: -83.7; -38.4
C=CCOCC=COC(C)=O + hydrogen, [H][H] → CCCOCC=COC(C)=O: -130.4; -93.6
C=CCOCC=COC(C)=O + bromine, BrBr → C=CCOCC(Br)C(Br)OC(C)=O: -118.6; -67.4
C=CCOCC=COC(C)=O + bromine, BrBr → CC(=O)OC=CCOCC(Br)CBr: -124.3; -73.2
C=CCOCC=COC(C)=O + water, O → C=CCOCCC(O)OC(C)=O: -81.2; -28.1
C=CCOCC=COC(C)=O + hydrogen bromide, Br → CC(=O)OC=CCOCCCBr: -76.1; -30.9
C=CCOCC=COC(C)=O + methane, C → C=CCOCC + vinyl acetate, C=COC(C)=O: 12.5; 1.4
CCc1ccc2nc(-c3ccccc3)[nH]c2c1 + methane, C → ethane, CC + Cc1ccc2nc(-c3ccccc3)[nH]c2c1: 11.0; 5.0
CCc1ccc2nc(-c3ccccc3)[nH]c2c1 + chlorine, ClCl → CCc1ccc2nc(-c3ccccc3)[nH]c2c1Cl + hydrogen chloride, Cl: -128.5; -125.3
CCc1ccc2nc(-c3ccccc3)[nH]c2c1 + chlorine, ClCl → ClCCc1ccc2nc(-c3ccccc3)[nH]c2c1 + hydrogen chloride, Cl: -121.7; -118.9
CCc1ccc2nc(-c3ccccc3)[nH]c2c1 + nitric acid, O[N+](=O)[O-] → CCc1ccc2nc(-c3ccccc3[N+](=O)[O-])[nH]c2c1 + water, O: -109.7; -101.3
CCc1ccc2nc(-c3ccccc3)[nH]c2c1 + chlorine, ClCl → CC(Cl)c1ccc2nc(-c3ccccc3)[nH]c2c1 + hydrogen chloride, Cl: -127.2; -123.2
CCc1ccc2nc(-c3ccccc3)[nH]c2c1 + nitric acid, O[N+](=O)[O-] → CCc1ccc2nc(-c3cccc([N+](=O)[O-])c3)[nH]c2c1 + water, O: -127.7; -121.0
CCc1ccc2nc(-c3ccccc3)[nH]c2c1 + chlorine, ClCl → CCc1cc(Cl)c2nc(-c3ccccc3)[nH]c2c1 + hydrogen chloride, Cl: -120.1; -117.6
CC(=O)OC1CC(=O)N(CO)C1 + water, O → acetic acid, CC(=O)O + O=C1CC(O)CN1CO: 16.0; 10.1
CC(=O)OC1CC(=O)N(CO)C1 + chlorine, ClCl → CC(=O)OC1CN(CO)C(=O)C1Cl + hydrogen chloride, Cl: -106.3; -104.5
CC(=O)OC1CC(=O)N(CO)C1 → CC(=O)OC1CC(=O)N(C=O)C1 + hydrogen, [H][H]: 38.1; 3.1
CC(=O)OC1CC(=O)N(CO)C1 + chlorine, ClCl → CC(=O)OC1CC(=O)N(CO)C1Cl + hydrogen chloride, Cl: -128.9; -126.0
CC(=O)OC1CC(=O)N(CO)C1 + methane, C → ethane, CC + O=COC1CC(=O)N(CO)C1: 43.2; 42.0
CC(=O)Oc1ccc(C(=O)O)nc1 + chlorine, ClCl → CC(=O)Oc1cnc(C(=O)O)c(Cl)c1 + hydrogen chloride, Cl: -94.7; -92.5
CC(=O)Oc1ccc(C(=O)O)nc1 + nitric acid, O[N+](=O)[O-] → CC(=O)Oc1ccc(C(=O)O)nc1[N+](=O)[O-] + water, O: -100.2; -92.1
CC(=O)Oc1ccc(C(=O)O)nc1 + methane, C → ethane, CC + O=COc1ccc(C(=O)O)nc1: 45.9; 44.8
CC(=O)Oc1ccc(C(=O)O)nc1 + methylamine, CN → CNC(=O)c1ccc(OC(C)=O)cn1 + water, O: -39.7; -38.5
CC(=O)Oc1ccc(C(=O)O)nc1 + water, O → acetic acid, CC(=O)O + O=C(O)c1ccc(O)cn1: -11.9; -17.0
CC(=O)Oc1ccc(C(=O)O)nc1 → 3-acetoxypyridine, CC(=O)Oc1cccnc1 + carbon dioxide, O=C=O: -11.6; -58.4
CC(=O)Oc1ccc(C(=O)O)nc1 + methanol, CO → COC(=O)c1ccc(OC(C)=O)cn1 + water, O: -7.6; -3.9